Bond strengths, computed (isolated molecules, 298.15 K, from a machine-learned potential, ±0.4 kcal/mol)

**C=CCSCC=C**

bond: radicals formed; bond dissociation enthalpy (kcal/mol)
- C-S: allyl radical ([CH2]C=C) + C=CC[S]; 60.4
- C-H: C=C[CH]SCC=C + hydrogen atom ([H]); 81.5
- C-C: vinyl radical ([CH]=C) + [CH2]SCC=C; 93.3
- C-H: C=[C]CSCC=C + hydrogen atom ([H]); 106.4
- C-H: [CH]=CCSCC=C + hydrogen atom ([H]); 109.9

**C=CCSCC=O**

- C-S: allyl radical ([CH2]C=C) + O=CC[S]; 62.2
- C-S: C=CC[S] + [CH2]C=O; 69.0
- C-C: [CH2]SCC=C + formyl radical ([CH]=O); 77.3
- C-H: C=C[CH]SCC=O + hydrogen atom ([H]); 84.2
- C-H: C=CCS[CH]C=O + hydrogen atom ([H]); 84.6
- C-H: C=CCSC[C]=O + hydrogen atom ([H]); 90.4
- C-C: vinyl radical ([CH]=C) + [CH2]SCC=O; 95.6
- C-H: C=[C]CSCC=O + hydrogen atom ([H]); 109.4
- C-H: [CH]=CCSCC=O + hydrogen atom ([H]); 111.8